**Bond strengths, calculated (isolated molecules, 298.15 K, ±2 kJ/mol)**

Clc1coc(Cl)n1:

bond	radicals formed	bond dissociation enthalpy (kJ/mol)
C-Cl	Clc1co[c]n1 + chlorine atom, [Cl]	416.7
C-Cl	chlorine atom, [Cl] + Clc1n[c]co1	418.5
C-H	Clc1[c]oc(Cl)n1 + hydrogen atom, [H]	516.8

N#CC1CCNCS1:

bond	radicals formed	bond dissociation enthalpy (kJ/mol)
C-H	N#C[C]1CCNCS1 + hydrogen atom, [H]	358.7
C-H	N#CC1CCN[CH]S1 + hydrogen atom, [H]	380.9
C-H	N#CC1C[CH]NCS1 + hydrogen atom, [H]	397.1
N-H	N#CC1CC[N]CS1 + hydrogen atom, [H]	403.3
C-H	N#CC1[CH]CNCS1 + hydrogen atom, [H]	418.0
C-C	[C]#N + [CH]1CCNCS1	468.5

CN(CN)C(=O)CCN:

bond	radicals formed	bond dissociation enthalpy (kJ/mol)
C-N	[CH2]N(C)C(=O)CCN + amino radical, [NH2]	337.4
C-C	[CH2]C(=O)N(C)CN + [CH2]N	339.2
C-N	C[N]C(=O)CCN + [CH2]N	360.2
C-N	[CH2]CC(=O)N(C)CN + amino radical, [NH2]	366.5
C-C	CN([C]=O)CN + [CH2]CN	366.6
C-N	methyl radical, [CH3] + NCCC(=O)[N]CN	373.2
C-N	C[N]CN + NCC[C]=O	382.0
C-H	[CH2]N(CN)C(=O)CCN + hydrogen atom, [H]	382.0
C-H	CN(CN)C(=O)C[CH]N + hydrogen atom, [H]	385.4
C-H	CN([CH]N)C(=O)CCN + hydrogen atom, [H]	388.1
C-H	CN(CN)C(=O)[CH]CN + hydrogen atom, [H]	402.1
N-H	CN(C[NH])C(=O)CCN + hydrogen atom, [H]	424.1
N-H	CN(CN)C(=O)CC[NH] + hydrogen atom, [H]	424.9

CN(C)C1CC(S)C(=O)O1:

bond	radicals formed	bond dissociation enthalpy (kJ/mol)
C-S	CN(C)C1C[CH]C(=O)O1 + sulfanyl radical, [SH]	282.4
C-N	methyl radical, [CH3] + C[N]C1CC(S)C(=O)O1	342.2
C-H	CN(C)C1C[C](S)C(=O)O1 + hydrogen atom, [H]	345.7
C-N	C[N]C + O=C1O[CH]CC1S	351.1
S-H	CN(C)C1CC([S])C(=O)O1 + hydrogen atom, [H]	370.9
C-H	CN(C)[C]1CC(S)C(=O)O1 + hydrogen atom, [H]	395.8
C-H	[CH2]N(C)C1CC(S)C(=O)O1 + hydrogen atom, [H]	396.0
C-H	CN(C)C1[CH]C(S)C(=O)O1 + hydrogen atom, [H]	410.5